## Reaction thermochemistry (calculated, isolated molecules, 298.15 K, from a machine-learned potential, ±3 kJ/mol)

{"reaction": "CSNC(=O)O + ClCl (chlorine) ⇌ O=C(O)NSCCl + Cl (hydrogen chloride)", "type": "chlorination of a saturated carbon", "delta_h_kj_per_mol": -113.7}
{"reaction": "CSNC(=O)O + CN (methylamine) ⇌ CNC(=O)NSC + O (water)", "type": "condensation of the acid with methylamine", "delta_h_kj_per_mol": -32.8}
{"reaction": "CSNC(=O)O + O (water) ⇌ CSN + O=C(O)O", "type": "hydrolysis of the C(=O)-N bond", "delta_h_kj_per_mol": 20.7}
{"reaction": "CSNC(=O)O + CO (methanol) ⇌ COC(=O)NSC + O (water)", "type": "esterification with methanol", "delta_h_kj_per_mol": -18.9}
{"reaction": "CC(=O)OC=CP + C (methane) ⇌ CC (ethane) + O=COC=CP", "type": "exchange of groups with methane", "delta_h_kj_per_mol": 44.0}
{"reaction": "CC(=O)OC=CP + [H][H] (hydrogen) ⇌ CC(=O)OCCP", "type": "hydrogenation of the C=C bond", "delta_h_kj_per_mol": -122.9}
{"reaction": "CC(=O)OC=CP + BrBr (bromine) ⇌ CC(=O)OC(Br)C(P)Br", "type": "addition of bromine to the C=C bond", "delta_h_kj_per_mol": -104.9}
{"reaction": "CC(=O)OC=CP + ClCl (chlorine) ⇌ O=C(CCl)OC=CP + Cl (hydrogen chloride)", "type": "chlorination of a saturated carbon", "delta_h_kj_per_mol": -93.8}
{"reaction": "COCOc1cccc(C2CC2)c1 + [H][H] (hydrogen) ⇌ COCOc1cccc(C(C)C)c1", "type": "opening of the three-membered ring with hydrogen", "delta_h_kj_per_mol": -153.9}
{"reaction": "COCOc1cccc(C2CC2)c1 + O[N+](=O)[O-] (nitric acid) ⇌ COCOc1ccc([N+](=O)[O-])c(C2CC2)c1 + O (water)", "type": "nitration of the aromatic ring with nitric acid", "delta_h_kj_per_mol": -120.1}
{"reaction": "COCOc1cccc(C2CC2)c1 + ClCl (chlorine) ⇌ COCOc1cc(C2CC2)ccc1Cl + Cl (hydrogen chloride)", "type": "chlorination of the aromatic ring", "delta_h_kj_per_mol": -113.1}
{"reaction": "COCOc1cccc(C2CC2)c1 + ClCl (chlorine) ⇌ COCOc1cccc(C2(Cl)CC2)c1 + Cl (hydrogen chloride)", "type": "chlorination of a saturated carbon", "delta_h_kj_per_mol": -119.2}
{"reaction": "CS(=O)C1=CCCC1[N+](=O)[O-] + BrBr (bromine) ⇌ CS(=O)C1(Br)C(Br)CCC1[N+](=O)[O-]", "type": "addition of bromine to the C=C bond", "delta_h_kj_per_mol": -91.5}
{"reaction": "CS(=O)C1=CCCC1[N+](=O)[O-] + 3 [H][H] (hydrogen) ⇌ CS(=O)C1=CCCC1N + 2 O (water)", "type": "reduction of the nitro group with hydrogen", "delta_h_kj_per_mol": -436.0}
{"reaction": "CS(=O)C1=CCCC1[N+](=O)[O-] + Cl (hydrogen chloride) ⇌ CS(=O)C1C(Cl)CCC1[N+](=O)[O-]", "type": "addition of hydrogen chloride to the C=C bond", "delta_h_kj_per_mol": -58.6}
{"reaction": "CS(=O)C1=CCCC1[N+](=O)[O-] + Br (hydrogen bromide) ⇌ CS(=O)C1C(Br)CCC1[N+](=O)[O-]", "type": "addition of hydrogen bromide to the C=C bond", "delta_h_kj_per_mol": -66.3}
{"reaction": "CSc1cccc(C=CCOC(C)=O)c1 + O (water) ⇌ CC(=O)O (acetic acid) + CSc1cccc(C=CCO)c1", "type": "hydrolysis of the C(=O)-O bond", "delta_h_kj_per_mol": 16.7}
{"reaction": "CSc1cccc(C=CCOC(C)=O)c1 + Cl (hydrogen chloride) ⇌ CSc1cccc(CC(Cl)COC(C)=O)c1", "type": "addition of hydrogen chloride to the C=C bond", "delta_h_kj_per_mol": -59.5}
{"reaction": "CSc1cccc(C=CCOC(C)=O)c1 + C=CC=C (1,3-butadiene) ⇌ CSc1cccc(C2CC=CCC2COC(C)=O)c1", "type": "Diels-Alder reaction with 1,3-butadiene", "delta_h_kj_per_mol": -161.6}
{"reaction": "CSc1cccc(C=CCOC(C)=O)c1 + ClCl (chlorine) ⇌ CSc1cc(Cl)cc(C=CCOC(C)=O)c1 + Cl (hydrogen chloride)", "type": "chlorination of the aromatic ring", "delta_h_kj_per_mol": -121.4}
{"reaction": "O=C1OCCC1F + ClCl (chlorine) ⇌ O=C1OCC(Cl)C1F + Cl (hydrogen chloride)", "type": "chlorination of a saturated carbon", "delta_h_kj_per_mol": -111.8}
{"reaction": "O=C1OCCC1F + ClCl (chlorine) ⇌ O=C1OCCC1(F)Cl + Cl (hydrogen chloride)", "type": "chlorination of a saturated carbon", "delta_h_kj_per_mol": -122.8}